# Geometry, computed (gas phase, Å, at the energy minimum)

## CN[C@H]1CCC[C@@H]2CCNC[C@H]2N1, C10H21N3

Rotational constants (GHz): 1.246, 0.553, 0.417

34
CN[C@H]1CCC[C@@H]2CCNC[C@H]2N1 C10H21N3
H 1.84 1.72 2.51
C -0.19 -0.60 -1.70
C 0.57 0.50 -2.43
H -0.63 -1.26 -3.57
H -1.87 -3.20 -3.01
H -0.02 1.95 0.88
C 1.12 1.61 -1.53
H 0.33 2.34 -1.35
H 0.47 0.69 4.36
C 0.57 1.02 0.91
H 1.40 0.03 -2.98
N -0.96 -0.17 3.12
C 1.65 1.15 -0.16
N -1.02 -1.33 -2.64
H -2.05 0.84 1.67
H 1.76 -0.03 2.37
C 1.16 0.88 2.31
H -2.19 -0.92 1.62
C -1.49 -0.09 1.76
H -0.10 0.95 -3.17
H 2.38 1.89 0.19
H 2.20 0.21 -0.26
H 0.55 -1.28 -1.25
H -0.29 -3.29 -2.18
C 0.06 0.85 3.36
H 0.15 -1.07 0.80
H -1.74 -2.77 -1.31
H -1.91 -0.55 -0.65
C -0.41 -0.12 0.68
C -1.23 -2.72 -2.27
N -1.03 -0.06 -0.64
H -0.54 -1.09 3.26
H 1.91 2.13 -2.07
H -0.45 1.82 3.38

## CN[C@H]1CCC[C@@H]2CCNC[C@@H]2N1, C10H21N3

Rotational constants (GHz): 1.524, 0.538, 0.445

34
CN[C@H]1CCC[C@@H]2CCNC[C@@H]2N1 C10H21N3
H -0.65 1.65 0.18
H 1.25 -1.30 3.22
H 0.79 0.06 4.24
H 0.67 -0.20 -3.04
C -1.86 0.49 -3.65
H 2.56 -1.08 0.66
C 0.75 -0.33 3.21
H 1.28 1.67 2.59
H -2.00 -0.55 -3.98
C 1.55 -0.89 0.28
H 1.60 1.24 0.25
H -1.14 -1.38 -1.90
N -1.76 0.62 -2.20
H -2.20 0.56 1.90
N -0.63 -0.51 2.74
H 2.57 -0.66 -1.60
C 0.56 -0.07 -1.96
C -0.89 -0.36 -1.57
H -2.70 1.08 -4.00
C -0.47 0.68 0.66
H -2.68 0.50 -1.78
H -1.04 -1.23 0.28
H -1.23 -0.76 3.51
H 0.92 -1.68 0.70
C 1.49 0.64 2.29
H 1.45 -2.00 -1.57
N -1.16 -0.32 -0.15
H 0.76 0.98 -1.75
C 1.09 0.46 0.82
C -1.13 0.66 2.03
H -0.96 0.87 -4.13
C 1.58 -0.96 -1.25
H -0.94 1.60 2.57
H 2.57 0.49 2.40

## CN[C@H]1CCC[C@H]2CSCC[C@@]21[Si](C)(C)C, C13H27NSSi

Rotational constants (GHz): 0.522, 0.379, 0.349

43
CN[C@H]1CCC[C@H]2CSCC[C@@]21[Si](C)(C)C C13H27NSSi
H 1.99 0.08 1.53
C 0.91 -2.15 1.35
H -1.23 2.95 2.39
C -0.61 2.22 2.91
C 1.79 1.07 1.12
C 2.12 0.41 -1.27
H -2.19 -1.12 1.85
S -1.45 0.64 -3.37
C -0.30 -2.70 -1.28
H 2.25 -0.65 -1.03
H 0.86 0.52 -3.66
C -2.05 -1.80 1.00
C 0.21 0.14 -2.87
H 1.92 -2.08 0.95
H -0.06 0.29 2.64
H -2.46 -0.79 -1.72
H 2.60 2.32 -0.44
H 0.35 2.69 3.14
H -1.03 -2.51 -2.07
H 0.90 -1.67 2.33
H 3.69 1.05 0.09
H -3.33 0.71 -1.97
H 2.71 0.60 -2.17
C -2.34 0.28 -1.83
C -1.67 0.90 -0.61
H -0.51 -3.70 -0.88
H 0.11 2.27 0.57
N -0.50 1.02 2.09
H 0.29 -0.94 -2.88
H 0.69 -3.21 1.50
H -2.07 -2.82 1.38
C 0.65 0.72 -1.53
H 0.58 1.81 -1.64
H 2.08 1.79 1.89
C 2.64 1.27 -0.13
H -2.29 0.75 0.27
H -1.60 1.98 -0.78
C 0.29 1.22 0.87
H -1.10 1.97 3.85
H -2.89 -1.68 0.33
H 0.69 -2.74 -1.73
C -0.25 0.37 -0.32
Si -0.40 -1.50 0.16

## CN[C@H]1CCC[C@H]2OC[C@H](S(C)(=O)=O)[C@@]21CS(N)(=O)=O, C11H22N2O5S2

Rotational constants (GHz): 0.357, 0.279, 0.253

42
CN[C@H]1CCC[C@H]2OC[C@H](S(C)(=O)=O)[C@@]21CS(N)(=O)=O C11H22N2O5S2
H 0.58 -1.93 3.47
H -0.50 -1.81 0.14
C 1.31 0.07 -1.10
H -2.34 0.39 1.17
C -0.65 -0.81 0.56
N 0.11 -0.78 1.80
H 0.54 -2.81 1.94
C -2.16 -0.60 0.74
H 3.75 -0.28 0.61
C 1.09 0.24 -2.64
O -0.32 2.08 2.35
H -0.36 4.42 1.63
H -2.51 -1.31 1.49
H 0.98 4.49 0.62
O 1.45 -2.56 -0.75
C -2.42 0.05 -1.72
H -0.97 -2.38 2.75
H -0.76 -1.27 -1.97
O 3.31 -1.37 -1.86
C -0.39 1.66 -0.24
H -2.89 -0.26 -2.65
H 2.31 -0.94 1.45
C -0.93 -0.19 -1.80
N 0.13 4.00 0.86
O 1.83 2.18 1.08
C 3.08 -1.13 0.71
H -0.07 2.24 -1.10
C -2.95 -0.79 -0.55
O -0.29 0.54 -2.83
S 0.42 2.40 1.16
C -0.14 0.16 -0.52
H 1.94 0.86 -0.71
S 2.30 -1.40 -0.84
H -4.01 -0.57 -0.38
C 0.05 -2.04 2.53
H -0.21 -0.02 2.39
H -2.90 -1.85 -0.83
H 1.35 -0.68 -3.17
H 1.68 1.05 -3.05
H -1.44 1.87 -0.07
H 3.64 -2.04 0.91
H -2.63 1.11 -1.58

## CN[C@H]1CCC[C@@H]2OC[C@H](S(C)(=O)=O)[C@@]12CS(N)(=O)=O, C11H22N2O5S2

Rotational constants (GHz): 0.363, 0.308, 0.238

42
CN[C@H]1CCC[C@@H]2OC[C@H](S(C)(=O)=O)[C@@]12CS(N)(=O)=O C11H22N2O5S2
H -2.49 1.64 -1.35
H -0.38 0.91 4.74
O 0.30 2.03 2.03
H -2.44 -1.91 0.32
N 0.15 1.19 -1.92
H -2.51 0.93 0.24
C 2.91 1.64 0.46
O -1.93 1.33 2.78
H -0.38 1.76 -0.03
C -0.04 -0.35 0.05
H 1.88 -2.58 0.96
C -2.67 -0.52 -1.35
H -1.45 1.22 -3.36
C -0.43 0.85 -3.21
H -1.50 -0.85 1.61
C -2.12 0.79 -0.77
C 1.49 -2.25 0.00
H -0.24 -1.50 -1.74
H -0.44 -0.22 -3.37
N 0.02 0.40 3.96
H 2.09 -2.67 -0.79
C -0.57 -1.60 -0.70
H 0.36 2.18 -1.92
C -2.06 -1.77 -0.69
C -0.58 0.91 -0.67
H 0.19 1.29 -3.98
H 3.77 2.01 1.01
H 0.16 -1.16 2.05
S 2.75 -0.05 0.92
C 1.45 -0.69 -0.12
H 3.10 1.68 -0.61
S -0.56 1.00 2.55
H 1.03 0.37 3.96
O 3.94 -0.73 0.50
C -0.49 -0.47 1.52
H -3.75 -0.53 -1.22
H -2.49 -0.57 -2.42
O 2.36 -0.14 2.30
H 2.01 2.18 0.75
O 0.13 -2.68 -0.11
H -2.33 -2.66 -1.26
H 1.75 -0.38 -1.12

## CN[C@H]1CCCC[C@@H](C(=O)Oc2cc3ccccc3cn2)C1, C18H22N2O2

Rotational constants (GHz): 0.732, 0.111, 0.102

44
CN[C@H]1CCCC[C@@H](C(=O)Oc2cc3ccccc3cn2)C1 C18H22N2O2
O 0.18 -0.96 0.55
H 5.43 -3.43 -1.29
H 0.07 6.03 0.53
H -2.85 4.03 1.28
H 5.65 -5.80 -0.62
C 3.72 -5.87 0.36
H -3.03 3.22 -1.25
C -1.17 2.90 0.64
C 4.64 -3.93 -0.74
C -1.59 0.46 -0.12
H -1.84 0.33 0.94
C 4.76 -5.24 -0.36
C -2.67 3.04 0.87
C -0.67 -0.68 -0.49
H -4.39 1.01 0.37
C -2.84 0.42 -0.99
N 2.24 -1.14 -0.47
H -4.74 1.31 -1.32
H -0.91 2.10 -1.33
C 3.30 -1.84 -0.76
H 0.46 -3.48 1.18
H -2.53 0.64 -2.02
C 1.30 -3.06 0.63
C -3.95 1.37 -0.57
H -4.46 3.42 -0.26
H -1.39 5.56 1.39
H 0.28 1.56 -0.16
C -3.54 2.83 -0.37
H -2.98 2.33 1.64
H 0.17 4.89 1.89
C 1.26 -1.76 0.22
C 3.48 -3.20 -0.40
H -3.23 -0.60 -1.01
C -0.78 1.76 -0.30
C 2.59 -5.19 0.70
O -0.63 -1.26 -1.54
H 3.83 -6.91 0.64
H 1.79 -5.67 1.25
H 4.08 -1.34 -1.32
C 2.44 -3.83 0.33
N -0.63 4.13 0.05
H 0.25 3.92 -0.39
H -0.70 2.71 1.62
C -0.43 5.20 1.02